# Geometry (computed, isolated molecules, Å, at the energy minimum)

## O=C(Nc1ncc(F)[nH]1)[C@H]1c2ccccc2C[C@H]1Cl, C13H11ClFN3O

30
O=C(Nc1ncc(F)[nH]1)[C@H]1c2ccccc2C[C@H]1Cl
H -3.2465 -0.9752 3.1790
C 1.5102 -0.2164 -2.3245
N 1.0101 -0.8458 -3.3508
C 3.0947 -0.1875 -3.7904
H -1.5737 1.4180 -0.8461
H -0.0823 -0.4427 -1.0797
Cl 1.1753 -1.9106 1.5105
H 1.7445 -0.0248 2.7685
C 2.0211 -0.8366 -4.3034
C -2.8777 -0.4590 2.3029
C 0.8375 -0.3086 2.2469
H 1.9067 -1.2887 -5.2701
H 3.3220 0.7186 -1.8325
H -0.4588 -1.3758 3.6475
F 4.2885 0.0895 -4.2877
C -1.9281 0.8872 0.0275
C -1.5298 -0.1663 2.1682
C -3.7525 -0.0841 1.2850
C -3.2831 0.5875 0.1602
H 0.6216 1.7059 1.5840
C 0.4342 0.7135 1.1616
C 1.3261 0.6426 -0.0600
H -3.9733 0.8773 -0.6191
H -4.8046 -0.3161 1.3691
N 2.7814 0.2159 -2.5203
C -0.4031 -0.4194 3.1340
N 0.8173 0.0066 -1.1427
O 2.4472 1.1328 -0.0371
C -1.0544 0.4892 1.0315
H -0.3705 0.3732 3.8878

Rotational constants (GHz): 0.684, 0.199, 0.174

## O=C(Nc1ncc2c(n1)C[C@H]1CCC[C@H]1C2)c1nnsn1, C13H14N6OS

35
O=C(Nc1ncc2c(n1)C[C@H]1CCC[C@H]1C2)c1nnsn1
N -4.5019 -0.9211 1.0041
C -0.4599 0.5370 -0.8910
S -4.3174 -1.8735 -0.2887
C -0.3329 0.5377 0.5974
H 2.5272 -0.7605 -0.4776
C -3.5665 -1.2934 1.8457
N -2.7492 -2.3308 1.4813
H 0.2081 -0.7192 -3.6057
N -3.0509 -2.7643 0.3026
C -3.4237 -0.6752 3.2041
N -1.3773 0.2226 1.3601
H 2.9679 1.2986 0.6945
H 2.6037 -1.2459 -3.2709
O -4.3281 -0.7276 4.0058
H -0.4206 1.5743 -1.2408
C 2.3256 -0.1901 -3.3063
C 0.7006 -0.2432 -1.5178
C 2.9508 0.5539 -2.1291
H 4.0087 0.3377 -1.9869
C 2.0134 1.2022 0.1755
H 2.6293 0.2028 -4.2752
C 0.8318 -0.0342 -3.0332
C -1.1516 0.2160 2.6722
C 0.9125 0.8717 1.1348
H 2.8533 1.6311 -2.2919
H 1.8052 2.1725 -0.2879
H 0.5243 0.9838 -3.2888
N -0.0243 0.5257 3.3043
H -1.4256 0.1265 -1.1823
H -2.0753 0.1015 4.4875
N -2.2083 -0.1229 3.5134
H 1.9272 1.1136 3.0182
C 2.0962 0.1377 -0.9240
C 1.0022 0.8572 2.5152
H 0.5254 -1.3022 -1.3188

Rotational constants (GHz): 0.495, 0.196, 0.148